**Geometry, computed (gas phase, Å, at the energy minimum)**

C=C[C@@H]1SCC[C@H]1O[C@@H](C)C(=O)OC, C10H16O3S

30
C=C[C@@H]1SCC[C@H]1O[C@@H](C)C(=O)OC C10H16O3S
C -0.0208 0.6355 -2.5946
C -0.9576 0.4924 -1.6573
C -1.1837 -0.7652 -0.8855
S -2.7812 -1.4871 -1.4276
C -3.3458 -1.9128 0.2557
C -2.1232 -1.7729 1.1438
C -1.3440 -0.5767 0.6311
O -0.1310 -0.5276 1.3533
C 0.6665 0.6132 1.1616
C 1.3492 0.9290 2.4832
C 1.7231 0.3715 0.0920
O 2.0253 -0.6942 -0.3723
O 2.3154 1.5308 -0.2352
C 3.3514 1.4112 -1.2154
H 0.0803 1.5582 -3.1479
H 0.6626 -0.1713 -2.8250
H -1.6477 1.3040 -1.4487
H -0.3785 -1.4764 -1.0663
H -3.7427 -2.9244 0.2504
H -4.1368 -1.2267 0.5522
H -1.4814 -2.6503 1.0563
H -2.3894 -1.6452 2.1922
H -1.9147 0.3466 0.8054
H 0.0592 1.4646 0.8394
H 0.5954 1.1460 3.2360
H 2.0122 1.7843 2.3791
H 1.9258 0.0643 2.8074
H 2.9364 1.0559 -2.1555
H 3.7611 2.4077 -1.3309
H 4.1148 0.7157 -0.8769

Rotational constants (GHz): 1.054, 0.417, 0.329

C=C[C@@H]1SCC[C@H]1O[C@H](C)C(=O)OC, C10H16O3S

30
C=C[C@@H]1SCC[C@H]1O[C@H](C)C(=O)OC C10H16O3S
C 1.0394 -2.8231 -1.8142
C 1.4216 -1.5825 -1.5118
C 0.7716 -0.3582 -2.0579
S 1.9822 0.6604 -2.9722
C 1.3265 2.2553 -2.3525
C 0.0148 1.9311 -1.6564
C 0.2124 0.5858 -0.9878
O -1.0203 0.1083 -0.4827
C -0.9340 -0.5725 0.7416
C -2.2705 -1.2482 0.9834
C -0.6101 0.3965 1.8722
O -0.5596 1.5942 1.7763
O -0.3825 -0.2748 3.0117
C -0.0933 0.5555 4.1429
H 0.2236 -3.0035 -2.5016
H 1.5341 -3.6833 -1.3876
H 2.2548 -1.4160 -0.8362
H -0.0487 -0.6365 -2.7208
H 1.1988 2.9334 -3.1919
H 2.0469 2.6854 -1.6599
H -0.7942 1.8337 -2.3820
H -0.2626 2.6866 -0.9237
H 0.9461 0.6870 -0.1807
H -0.1400 -1.3254 0.7174
H -3.0631 -0.5020 0.9953
H -2.2631 -1.7815 1.9305
H -2.4647 -1.9500 0.1760
H -0.9353 1.2090 4.3547
H 0.7881 1.1612 3.9505
H 0.0809 -0.1259 4.9672

Rotational constants (GHz): 0.939, 0.366, 0.314

C#Cc1cc([N+](=O)[O-])oc1CN, C7H6N2O3

18
C#Cc1cc([N+](=O)[O-])oc1CN C7H6N2O3
C 2.0818 -0.2624 -2.7671
C 1.5363 -0.2448 -1.6914
C 0.8991 -0.2303 -0.4229
C 1.2768 -0.9671 0.7464
C 0.3611 -0.6169 1.6777
N 0.2252 -1.0301 3.0406
O -0.6894 -0.5544 3.6936
O 1.0546 -1.8389 3.4374
O -0.5446 0.2627 1.2119
C -0.2114 0.4985 -0.0847
C -1.1052 1.4030 -0.8577
N -2.4356 0.8695 -1.1272
H 2.5669 -0.2756 -3.7115
H 2.0972 -1.6485 0.8728
H -1.2161 2.3434 -0.3187
H -0.6123 1.6231 -1.8030
H -2.9165 0.6705 -0.2600
H -2.3678 -0.0018 -1.6363

Rotational constants (GHz): 1.478, 0.654, 0.468

O=C(Oc1cnc([N+](=O)[O-])s1)N1CC[C@@H]2SC[C@H]2C1, C10H11N3O4S2

30
O=C(Oc1cnc([N+](=O)[O-])s1)N1CC[C@@H]2SC[C@H]2C1 C10H11N3O4S2
O 1.6217 0.3899 -0.8538
C 0.4455 0.4378 -0.5737
O -0.1103 1.5318 0.0450
C 0.6835 2.5971 0.3312
C 0.1841 3.7162 0.9383
N 1.1025 4.7016 1.1601
C 2.2499 4.3079 0.7220
N 3.4478 5.1306 0.8074
O 4.4650 4.6222 0.3435
O 3.3611 6.2287 1.3159
S 2.3744 2.7500 0.0082
N -0.4766 -0.5121 -0.8167
C -1.8660 -0.4496 -0.3472
C -2.1739 -1.5134 0.7212
C -1.7476 -2.8167 0.0983
S -1.5280 -4.4561 0.8987
C -0.1699 -4.3314 -0.3578
C -0.2736 -2.8075 -0.2717
C -0.0029 -1.7917 -1.3632
H -0.8438 3.8496 1.2319
H -2.5104 -0.6212 -1.2128
H -2.0631 0.5486 0.0230
H -3.2370 -1.4783 0.9597
H -1.6057 -1.3158 1.6310
H -2.3444 -2.9954 -0.8026
H -0.5118 -4.7366 -1.3093
H 0.7689 -4.7867 -0.0599
H 0.2831 -2.4987 0.6170
H -0.5694 -2.0198 -2.2690
H 1.0470 -1.6810 -1.6148

Rotational constants (GHz): 1.083, 0.116, 0.111

C#Cc1ccc(C=O)s1, C7H4OS

13
C#Cc1ccc(C=O)s1 C7H4OS
C 1.0756 1.9436 -2.9578
C 0.6875 1.3289 -1.9943
C 0.2429 0.6014 -0.8639
C -0.9812 0.6964 -0.2375
C -1.0822 -0.1775 0.8635
C 0.0599 -0.9198 1.0554
C 0.2847 -1.9114 2.1010
O 1.3098 -2.5435 2.2331
S 1.2671 -0.5559 -0.1066
H 1.4118 2.4854 -3.8065
H -1.7548 1.3700 -0.5693
H -1.9520 -0.2675 1.4970
H -0.5690 -2.0501 2.7856

Rotational constants (GHz): 4.117, 0.883, 0.727

N#C[C@@H]1CCC(=O)[C@H](C(F)(F)F)C1, C8H8F3NO

21
N#C[C@@H]1CCC(=O)[C@H](C(F)(F)F)C1 C8H8F3NO
N -1.1557 -0.9662 3.6623
C -1.0101 -0.5066 2.6114
C -0.8232 0.0485 1.2690
C -1.6911 -0.7016 0.2542
C -1.4977 -0.1211 -1.1474
C -0.0365 -0.1159 -1.5299
O 0.3863 -0.6529 -2.5232
C 0.8582 0.5966 -0.5192
C 2.3188 0.5868 -0.9146
F 2.8205 -0.6455 -0.9699
F 3.0421 1.2664 -0.0081
F 2.5181 1.1750 -2.0911
C 0.6562 -0.0077 0.8760
H -1.1411 1.0944 1.3053
H -2.7390 -0.6456 0.5437
H -1.4085 -1.7559 0.2610
H -2.0438 -0.6913 -1.8944
H -1.8600 0.9108 -1.1667
H 0.5575 1.6483 -0.4955
H 1.2612 0.5309 1.6022
H 0.9880 -1.0472 0.8749

Rotational constants (GHz): 1.297, 0.551, 0.431